# Reaction thermochemistry (computed, gas phase, 298.15 K, machine-learned potential, ±0.8 kcal/mol)

reaction	type	reaction enthalpy (kcal/mol)
C[Si](C)(C)C(O)=CC(=O)C[N+](=O)[O-] + CN ⇌ CN=C(C=C(O)[Si](C)(C)C)C[N+](=O)[O-] + O	imine formation with methylamine	-1.1
C[Si](C)(C)C(O)=CC(=O)C[N+](=O)[O-] + C ⇌ CC[N+](=O)[O-] + C[Si](C)(C)C(O)=CC=O	exchange of groups with methane	6.2
C[Si](C)(C)C(O)=CC(=O)C[N+](=O)[O-] + C#N ⇌ C[Si](C)(C)C(O)=CC(O)(C#N)C[N+](=O)[O-]	addition of hydrogen cyanide to the carbonyl group	-2.1
C[Si](C)(C)C(O)=CC(=O)C[N+](=O)[O-] + Cl ⇌ C[Si](C)(C)C(O)(Cl)CC(=O)C[N+](=O)[O-]	addition of hydrogen chloride to the C=C bond	-3.8
C[Si](C)(C)C(O)=CC(=O)C[N+](=O)[O-] + NO ⇌ C[Si](C)(C)C(O)=CC(C[N+](=O)[O-])=NO + O	oxime formation	-8.2
C[Si](C)(C)C(O)=CC(=O)C[N+](=O)[O-] + O ⇌ C[Si](C)(C)C(O)(O)CC(=O)C[N+](=O)[O-]	addition of water to the C=C bond	-1.1
C[Si](C)(C)C(O)=CC(=O)C[N+](=O)[O-] + O ⇌ C[Si](C)(C)C(O)C(O)C(=O)C[N+](=O)[O-]	addition of water to the C=C bond	6.9
C[Si](C)(C)C(O)=CC(=O)C[N+](=O)[O-] + CO ⇌ COC(O)(C=C(O)[Si](C)(C)C)C[N+](=O)[O-]	addition of methanol to the carbonyl group	-5.6
CC(=O)N(C)CC1CO1 + O ⇌ CC(=O)N(C)CC(O)CO	opening of the epoxide with water	-25.8
CC(=O)N(C)CC1CO1 + C ⇌ CC(=O)N(C)C + CC1CO1	exchange of groups with methane	4.6
CC(=O)N(C)CC1CO1 + O ⇌ CC(=O)O + CNCC1CO1	hydrolysis of the C(=O)-N bond	5.4
CC(=O)N(C)CC1CO1 + ClCl ⇌ CN(CC1CO1)C(=O)CCl + Cl	chlorination of a saturated carbon	-24.5
CC(=O)N(C)CC1CO1 + ClCl ⇌ CC(=O)N(C)C(Cl)C1CO1 + Cl	chlorination of a saturated carbon	-29.9
CP(C)c1cn[nH]c1OC(F)(F)F + ClCl ⇌ CP(C)c1c(Cl)n[nH]c1OC(F)(F)F + Cl	chlorination of the aromatic ring	-27.7
CP(C)c1cn[nH]c1OC(F)(F)F + ClCl ⇌ CP(CCl)c1cn[nH]c1OC(F)(F)F + Cl	chlorination of a saturated carbon	-26.7
CP(C)c1cn[nH]c1OC(F)(F)F + O[N+](=O)[O-] ⇌ CP(C)c1c([N+](=O)[O-])n[nH]c1OC(F)(F)F + O	nitration of the aromatic ring with nitric acid	-24.3
CP(C)CPCO ⇌ CP(C)CPC=O + [H][H]	loss of hydrogen from the alcohol	19.4
CP(C)CPCO + ClCl ⇌ CP(C)CPC(O)Cl + Cl	chlorination of a saturated carbon	-32.5
CP(C)CPCO + ClCl ⇌ CP(CCl)CPCO + Cl	chlorination of a saturated carbon	-24.5
C=CCCN(C)c1cnnc(SC)c1N + [H][H] ⇌ CCCCN(C)c1cnnc(SC)c1N	hydrogenation of the C=C bond	-29.7
C=CCCN(C)c1cnnc(SC)c1N + C=CC=C ⇌ CSc1nncc(N(C)CCC2CC=CCC2)c1N	Diels-Alder reaction with 1,3-butadiene	-39.9
C=CCCN(C)c1cnnc(SC)c1N + ClCl ⇌ C=CCCN(CCl)c1cnnc(SC)c1N + Cl	chlorination of a saturated carbon	-30.8
C=CCCN(C)c1cnnc(SC)c1N + C ⇌ C=CC + CCN(C)c1cnnc(SC)c1N	exchange of groups with methane	3.2
C=CCCN(C)c1cnnc(SC)c1N + BrBr ⇌ CSc1nncc(N(C)CCC(Br)CBr)c1N	addition of bromine to the C=C bond	-29.0
C=CCCN(C)c1cnnc(SC)c1N + Cl ⇌ CSc1nncc(N(C)CCCCCl)c1N	addition of hydrogen chloride to the C=C bond	-14.0
C=CCCN(C)c1cnnc(SC)c1N + ClCl ⇌ C=CCCN(C)c1cnnc(SCCl)c1N + Cl	chlorination of a saturated carbon	-24.7
C=CCCN(C)c1cnnc(SC)c1N + ClCl ⇌ C=CCCN(C)c1c(Cl)nnc(SC)c1N + Cl	chlorination of the aromatic ring	-27.3
N#CCC(Cl)CCS ⇌ N#CCC=CCS + Cl	loss of hydrogen chloride	15.4
N#CCC(Cl)CCS + C ⇌ CC(Cl)CC#N + CCS	exchange of groups with methane	3.0
N#CCC(Cl)CCS ⇌ N#CC=CCCS + Cl	loss of hydrogen chloride	14.4
N#CCC(Cl)CCS + ClCl ⇌ N#CCC(Cl)(Cl)CCS + Cl	chlorination of a saturated carbon	-25.2
N#CCC(Cl)CCS + O ⇌ N#CCC(O)CCS + Cl	exchange of chlorine for hydroxyl	5.0
N#CCC(Cl)CCS + ClCl ⇌ N#CC(Cl)C(Cl)CCS + Cl	chlorination of a saturated carbon	-21.7
N#CCC(Cl)CCS + C ⇌ CCC#N + SCCCCl	exchange of groups with methane	3.9
N#CCC(Cl)CCS + O ⇌ NC(=O)CC(Cl)CCS	addition of water to the C≡N bond	-18.2